A distorted molecule: calculated positions (pm) and forces (nN, ±0.014); atoms in the order of the SMILES, hydrogens last

C=C[C@@H](O/C=C\c1ccco1)[C@@H]1CO1:

Energy above the relaxed shape: 111 zJ

Positions:
C1 283.0 -7.6 -46.8
C2 212.2 -33.8 -161.7
C3 59.4 -51.6 -170.8
O4 -0.4 -33.7 -44.6
C5 4.5 -149.0 30.9
C6 -37.0 -142.8 163.0
C7 -82.6 -25.2 233.1
C8 -102.2 103.4 199.5
C9 -151.1 168.2 316.0
C10 -154.5 77.7 411.5
O11 -120.0 -51.1 362.8
C12 4.3 52.6 -260.5
C13 -108.2 22.5 -347.5
O14 23.3 31.0 -399.1
H15 384.8 0.8 -54.6
H16 228.0 5.5 40.9
H17 263.3 -45.0 -255.3
H18 39.6 -149.6 -219.2
H19 39.4 -239.9 -10.2
H20 -34.5 -231.5 218.6
H21 -77.6 150.9 103.3
H22 -178.2 274.9 328.8
H23 -193.5 72.2 515.3
H24 15.4 160.8 -226.2
H25 -175.4 105.9 -381.7
H26 -148.5 -77.7 -348.2

Forces:
C1 -5.136 -1.230 -5.224
C2 0.346 0.057 2.806
C3 3.073 0.392 -0.352
O4 -0.023 -2.369 0.051
C5 -2.176 2.887 4.907
C6 1.151 1.325 -4.339
C7 -0.001 -2.834 -0.366
C8 0.638 1.969 -2.100
C9 -0.143 3.890 -0.805
C10 -1.653 -5.057 4.005
O11 0.231 3.818 0.029
C12 -0.848 3.315 0.442
C13 -1.817 1.540 -0.890
O14 1.087 0.012 -0.342
H15 3.580 0.449 0.306
H16 -0.552 0.266 2.321
H17 0.340 -0.104 -0.580
H18 -0.248 0.441 0.875
H19 0.509 -0.870 -1.091
H20 0.086 -1.792 1.011
H21 -0.436 -0.851 1.179
H22 0.469 -1.619 -0.309
H23 0.812 0.576 -1.686
H24 0.041 -2.500 -0.686
H25 1.018 -1.661 0.765
H26 -0.346 -0.048 0.074